Relaxed molecules: calculated positions (Å); atoms in the order of the SMILES, hydrogens last

C=C(C)/C=C\C=C/C(F)(F)F:

Angles: C1–C2–C3 122°, C1–C2–C4 122°, C3–C2–C4 116°, C2–C4–C5 127°, C4–C5–C6 125°, C5–C6–C7 126°, C6–C7–C8 124°, C7–C8–F9 113°, C7–C8–F10 113°, C7–C8–F11 111°, F9–C8–F10 106°, F9–C8–F11 107°, F10–C8–F11 107°

C4=C5 Z: C2 and C6 on the same side
C6=C7 Z: C5 and C8 on the same side

atom x y z
C1 -1.714 -1.597 0.038
C2 -1.246 -0.964 1.122
C3 -1.325 -1.570 2.494
C4 -0.681 0.391 1.057
C5 0.213 0.859 0.164
C6 0.852 0.056 -0.862
C7 1.618 0.523 -1.858
C8 1.892 1.974 -2.089
F9 0.773 2.700 -2.215
F10 2.595 2.533 -1.089
F11 2.604 2.146 -3.208
H12 -2.145 -2.585 0.116
H13 -1.706 -1.126 -0.935
H14 -1.880 -0.916 3.168
H15 -1.817 -2.539 2.470
H16 -0.328 -1.695 2.919
H17 -1.011 1.071 1.834
H18 0.508 1.897 0.242
H19 0.708 -1.015 -0.803
H20 2.087 -0.144 -2.564

C/C=C/C=C\C#N:

Angles: C1–C2–C3 124°, C2–C3–C4 122°, C3–C4–C5 125°, C4–C5–C6 122°, C5–C6–N7 180°

C2=C3 E: C1 and C4 on opposite sides
C4=C5 Z: C3 and C6 on the same side

atom x y z
C1 -2.515 0.036 0.273
C2 -1.144 0.609 0.394
C3 -0.023 -0.012 -0.004
C4 1.284 0.590 0.135
C5 2.442 0.017 -0.243
C6 2.486 -1.282 -0.835
N7 2.521 -2.336 -1.316
H8 -2.986 -0.048 1.253
H9 -3.152 0.682 -0.331
H10 -2.490 -0.952 -0.184
H11 -1.058 1.597 0.835
H12 -0.078 -0.999 -0.449
H13 1.329 1.577 0.579
H14 3.387 0.521 -0.110

C=C(/C=C/S(C)(=O)=O)C(C)=O:

Angles: C1–C2–C3 118°, C1–C2–C9 120°, C3–C2–C9 122°, C2–C3–C4 128°, C3–C4–S5 119°, C4–S5–C6 103°, C4–S5–O7 108°, C4–S5–O8 109°, C6–S5–O7 108°, C6–S5–O8 108°, O7–S5–O8 120°, C2–C9–C10 119°, C2–C9–O11 121°, C10–C9–O11 120°

C3=C4 E: C2 and S5 on opposite sides

atom x y z
C1 -2.501 0.712 -0.390
C2 -1.162 0.628 -0.478
C3 -0.441 -0.081 0.583
C4 0.880 -0.218 0.731
S5 1.487 -1.036 2.160
C6 2.285 -2.463 1.492
O7 2.499 -0.203 2.741
O8 0.375 -1.480 2.951
C9 -0.442 1.237 -1.642
C10 -1.229 2.078 -2.617
O11 0.747 1.053 -1.807
H12 -3.096 1.224 -1.130
H13 -3.026 0.259 0.441
H14 -1.067 -0.523 1.350
H15 1.622 0.179 0.057
H16 2.729 -2.982 2.339
H17 1.543 -3.088 1.002
H18 3.058 -2.144 0.798
H19 -1.991 1.479 -3.115
H20 -1.729 2.900 -2.106
H21 -0.540 2.471 -3.357

C/C(=C/CC#N)[Si](C)(C)C:

Angles: C1–C2–C3 118°, C1–C2–Si7 117°, C3–C2–Si7 124°, C2–C3–C4 126°, C3–C4–C5 112°, C4–C5–N6 179°, C2–Si7–C8 111°, C2–Si7–C9 111°, C2–Si7–C10 108°, C8–Si7–C9 111°, C8–Si7–C10 108°, C9–Si7–C10 108°

C2=C3 Z: Si7 and C4 on the same side

atom x y z
C1 0.863 -1.688 -1.583
C2 0.500 -0.957 -0.313
C3 0.656 -1.595 0.855
C4 0.369 -1.023 2.218
C5 -0.723 -1.739 2.886
N6 -1.587 -2.309 3.399
Si7 -0.171 0.802 -0.481
C8 -1.878 0.927 0.269
C9 0.997 2.031 0.313
C10 -0.294 1.206 -2.300
H11 0.007 -1.759 -2.255
H12 1.216 -2.698 -1.372
H13 1.646 -1.160 -2.131
H14 1.020 -2.620 0.864
H15 0.101 0.029 2.167
H16 1.252 -1.101 2.855
H17 -1.897 0.728 1.341
H18 -2.287 1.926 0.109
H19 -2.553 0.211 -0.204
H20 0.635 3.049 0.155
H21 1.990 1.957 -0.134
H22 1.108 1.883 1.387
H23 -0.670 2.222 -2.428
H24 -0.978 0.533 -2.819
H25 0.675 1.146 -2.797

O=Cc1ccc(CO)cc1:

Angles: O1–C2–C3 124°, C2–C3–C4 121°, C2–C3–C10 120°, C4–C3–C10 120°, C3–C4–C5 120°, C4–C5–C6 121°, C5–C6–C7 120°, C5–C6–C9 119°, C7–C6–C9 120°, C6–C7–O8 113°, C6–C9–C10 120°, C3–C10–C9 120°

atom x y z
O1 2.678 0.512 -3.004
C2 2.644 0.206 -1.834
C3 1.415 0.168 -1.016
C4 0.179 0.491 -1.575
C5 -0.964 0.436 -0.794
C6 -0.889 0.068 0.552
C7 -2.137 0.042 1.398
O8 -2.106 -0.939 2.418
C9 0.347 -0.253 1.107
C10 1.494 -0.204 0.324
H11 3.568 -0.075 -1.297
H12 0.135 0.768 -2.619
H13 -1.927 0.670 -1.228
H14 -2.249 0.994 1.917
H15 -3.010 -0.085 0.753
H16 -2.034 -1.799 2.000
H17 0.402 -0.542 2.147
H18 2.457 -0.455 0.751

FC(F)/C=C/c1ccncc1:

Angles: F1–C2–F3 106°, F1–C2–C4 110°, F3–C2–C4 110°, C2–C4–C5 121°, C4–C5–C6 126°, C5–C6–C7 123°, C5–C6–C11 120°, C7–C6–C11 117°, C6–C7–C8 119°, C7–C8–N9 124°, C8–N9–C10 117°, N9–C10–C11 124°, C6–C11–C10 119°

C4=C5 E: C2 and C6 on opposite sides

atom x y z
F1 1.302 -3.838 -0.479
C2 0.506 -2.998 -1.193
F3 -0.584 -3.724 -1.565
C4 0.092 -1.847 -0.353
C5 0.357 -0.590 -0.715
C6 0.000 0.617 0.038
C7 -0.823 0.602 1.166
C8 -1.096 1.795 1.817
N9 -0.618 2.984 1.434
C10 0.164 2.994 0.354
C11 0.495 1.853 -0.369
H12 1.043 -2.704 -2.095
H13 -0.424 -2.098 0.564
H14 0.894 -0.421 -1.643
H15 -1.257 -0.316 1.534
H16 -1.732 1.800 2.692
H17 0.546 3.959 0.052
H18 1.136 1.931 -1.236